Reaction energies (calculated, gas phase, 298.15 K, machine-learned potential, ±5 kJ/mol)

reaction                                                                                                 heat of reaction (kJ/mol)  Gibbs energy of reaction (kJ/mol)
CC(=O)NC(=Cc1nn[nH]n1)c1cnc(C)c2c1CC(C(=O)O)O2 + O = CC(=O)NC(c1cnc(C)c2c1CC(C(=O)O)O2)C(O)c1nn[nH]n1    -8                         37
CC(=O)NC(=Cc1nn[nH]n1)c1cnc(C)c2c1CC(C(=O)O)O2 + Br = CC(=O)NC(Br)(Cc1nn[nH]n1)c1cnc(C)c2c1CC(C(=O)O)O2  -38                        12
CC(=O)NC(=Cc1nn[nH]n1)c1cnc(C)c2c1CC(C(=O)O)O2 + O = CC(=O)NC(O)(Cc1nn[nH]n1)c1cnc(C)c2c1CC(C(=O)O)O2    -50                        3